Cube of single atoms of F and Li, Li11F7, calculated

Start (Å):
Li (1.87, 0.08, -0.01); Li (3.85, 0.08, 0.06); Li (4.07, 1.62, -0.03); F (4.03, 3.60, -0.04); Li (2.55, 4.07, 0.05); F (0.60, 4.06, 0.04); F (0.08, 2.67, 0.08); Li (0.00, -0.02, 2.88); F (2.65, 0.07, 3.95); Li (3.97, 0.68, 3.93); Li (4.00, 2.44, 3.89); Li (3.50, 3.90, 3.98); Li (1.64, 3.98, 4.04); F (-0.08, 3.73, 3.96); Li (-0.05, 2.01, 4.03); F (4.09, 0.06, 2.01); Li (3.93, 3.99, 2.02); F (-0.09, 3.94, 2.14)

Relaxed: Li10F7 and Li
Energy released: 32.5 eV, ±2%

Stick-man of single atoms of C and H, C9H10

Start (Å):
H (0.96, -0.01, 0.02); C (0.48, 0.78, 0.03); H (-0.46, 0.74, -0.02); C (-1.00, 0.00, -0.05); H (-0.50, -0.92, -0.02); C (0.50, -0.89, -0.13); H (-0.03, -2.03, 0.08); C (0.08, -2.97, -0.11); H (0.03, -4.10, -0.11); C (-2.27, -1.99, 0.05); H (-1.43, -1.93, -0.08); C (1.37, -1.91, -0.07); H (2.33, -1.88, -0.12); C (-1.77, -6.69, 0.01); H (-1.10, -5.94, -0.05); C (-0.77, -5.24, -0.00); H (0.70, -5.25, -0.04); C (1.30, -5.96, -0.06); H (1.73, -6.75, -0.14)

Relaxed: C6H7 and C3H3
Energy released: 5018 kJ/mol, ±2%

Tree of single atoms of Al, Cl and H, Al4H6Cl2

Start (Å):
Al (0.10, 0.08, 0.04); H (0.09, 1.55, 0.06); H (-0.07, 3.13, 0.02); H (-0.01, 4.80, 0.04); H (-0.15, 6.37, 0.05); Cl (0.00, 7.87, -0.06); Cl (-3.40, 3.30, -0.06); H (-1.67, 2.94, 0.05); H (1.73, 2.83, 0.07); Al (3.36, 3.39, 0.11); Al (-2.28, 6.31, -0.03); Al (2.22, 6.25, -0.02)

Relaxed: Al2H, 2 H2 (hydrogen), 2 AlCl and H
Energy released: 11.0 eV, ±2%

Relaxed positions (Å):
Al (2.32, 3.68, 0.61); H (2.88, 5.46, 0.88); H (-1.70, 1.25, -1.00); H (-1.59, 2.85, 1.32); H (-1.16, 3.45, 1.38); Cl (-0.07, 6.22, 0.54); Cl (-4.08, 3.25, -0.86); H (-1.07, 0.86, -1.06); H (2.38, 4.78, -0.93); Al (4.07, 5.39, -0.54); Al (-3.90, 5.08, 0.26); Al (1.85, 6.57, -0.30)

Heated to 2200 K, 1.5 ps at each temperature: 2 AlH, 2 H2 (hydrogen) and 2 AlCl